Calculated forces (±9 kJ/mol/nm), one bond to hydrogen stretched or pressed. Atoms in the order of the SMILES, hydrogens last

molecule,bond,relaxed length (nm),length (nm),"force on H, away from its neighbour (kJ/mol/nm)",energy above the relaxed shape (kJ/mol)
N[C@@H](CS)c1ccc(Cl)cc1,C3–H16,0.1087,0.0957,6188,35.4
C=CO[C@@H](/C=C/[S@](C)=O)CO,C8–H19,0.1088,0.1001,3691,15.0
C=C[C@@H](N/C=C\P(C)C)P(C)C,C11–H27,0.1089,0.0959,6184,35.6
C=C[C@@H]1C=CCC[C@@H]1C(N)=O,C3–H15,0.1094,0.1203,-2462,15.0